Enthalpies of isomers (calculated, gas phase, 298.15 K):

**C16H28O3 (±0.013 eV)**

{"isomer": "CCO[C@H]1CCCC[C@H]1O[C@@H]1OCC[C@H]2CCC[C@@H]21", "relative_enthalpy_ev": 0.000}
{"isomer": "CCO[C@H]1CCCC[C@H]1O[C@H]1OCC[C@@H]2CCC[C@@H]21", "relative_enthalpy_ev": 0.028}
{"isomer": "CCO[C@H]1CCCC[C@H]1O[C@H]1OCC[C@@H]2CCC[C@H]21", "relative_enthalpy_ev": 0.036}
{"isomer": "CCO[C@H]1CCCC[C@H]1O[C@H]1OCC[C@H]2CCC[C@@H]21", "relative_enthalpy_ev": 0.184}

**C9H13N3S (±0.01 eV)**

{"isomer": "C[C@H]1C[C@@H](NCc2ncccn2)S1", "relative_enthalpy_ev": 0.000}
{"isomer": "C[C@H]1C[C@H](NCc2ncccn2)S1", "relative_enthalpy_ev": 0.024}

**C11H9NOS (±0.03 eV)**

{"isomer": "CC(=O)c1nc(-c2ccccc2)cs1", "relative_enthalpy_ev": 0.000}
{"isomer": "CC(=O)c1ccc(-c2ccncc2)s1", "relative_enthalpy_ev": 0.283}
{"isomer": "CC(=O)c1ncccc1-c1cccs1", "relative_enthalpy_ev": 0.524}
{"isomer": "N#C[C@H](Cc1ccco1)c1cccs1", "relative_enthalpy_ev": 1.296}

**C12H20N2O (±0.011 eV)**

{"isomer": "CN[C@]1(O)CC[C@H]2CCCC[C@@H]2[C@H]1C#N", "relative_enthalpy_ev": 0.000}
{"isomer": "CN[C@]1(O)CC[C@@H]2CCCC[C@H]2[C@@H]1C#N", "relative_enthalpy_ev": 0.077}
{"isomer": "CN[C@]1(O)CC[C@@H]2CCCC[C@H]2[C@H]1C#N", "relative_enthalpy_ev": 0.316}
{"isomer": "CN[C@]1(O)CC[C@H]2CCCC[C@H]2[C@H]1C#N", "relative_enthalpy_ev": 0.446}

**C12H17N3OS (±0.012 eV)**

{"isomer": "c1nnc2c(n1)OCC[C@H]1CCCCSC[C@@H]21", "relative_enthalpy_ev": 0.000}
{"isomer": "c1nnc2c(n1)OCC[C@H]1CCCCSC[C@H]21", "relative_enthalpy_ev": 0.121}

**C8H6BrNO (±0.02 eV)**

{"isomer": "Oc1cc2cccc(Br)c2[nH]1", "relative_enthalpy_ev": 0.000}
{"isomer": "Oc1cccc2cc(Br)[nH]c12", "relative_enthalpy_ev": 0.124}
{"isomer": "Oc1ccc2c(Br)c[nH]c2c1", "relative_enthalpy_ev": 0.130}
{"isomer": "Nc1cc2ccc(Br)cc2o1", "relative_enthalpy_ev": 0.276}
{"isomer": "Oc1c[nH]c2cc(Br)ccc12", "relative_enthalpy_ev": 0.290}
{"isomer": "Nc1ccc2cc(Br)oc2c1", "relative_enthalpy_ev": 0.504}
{"isomer": "N#Cc1cccc(OCBr)c1", "relative_enthalpy_ev": 0.790}
{"isomer": "Brc1ccc(-c2ccco2)[nH]1", "relative_enthalpy_ev": 1.024}
{"isomer": "N#CCOc1cccc(Br)c1", "relative_enthalpy_ev": 1.078}
{"isomer": "O=C=C(CBr)c1ccncc1", "relative_enthalpy_ev": 1.133}

**C12H17N3O2 (±0.012 eV)**

{"isomer": "N[C@]1(NC(=O)Nc2ccccc2)CCC[C@@H]1O", "relative_enthalpy_ev": 0.000}
{"isomer": "N[C@]1(NC(=O)Nc2ccccc2)CCC[C@H]1O", "relative_enthalpy_ev": 0.000}

**C12H16F3N3OS3 (±0.014 eV)**

{"isomer": "ON[C@H]1CSC[C@H]1S[C@@H]1C[C@@H](C(F)(F)F)CNc2ncsc21", "relative_enthalpy_ev": 0.000}
{"isomer": "ON[C@H]1CSC[C@H]1S[C@H]1C[C@@H](C(F)(F)F)CNc2ncsc21", "relative_enthalpy_ev": 0.012}
{"isomer": "ON[C@H]1CSC[C@@H]1S[C@H]1C[C@H](C(F)(F)F)CNc2ncsc21", "relative_enthalpy_ev": 0.022}
{"isomer": "ON[C@H]1CSC[C@H]1S[C@@H]1C[C@H](C(F)(F)F)CNc2ncsc21", "relative_enthalpy_ev": 0.059}